**Calculated enthalpies of homolysis (gas phase, 298.15 K, from a machine-learned potential, ±1.9 kJ/mol)**

**C=Cc1ccc(CO)o1**

bond	radicals formed	enthalpy of homolysis (kJ/mol)
C-O	[CH2]c1ccc(C=C)o1 + hydroxyl radical ([OH])	314
C-H	C=Cc1ccc([CH]O)o1 + hydrogen atom ([H])	329
C-H	C=[C]c1ccc(CO)o1 + hydrogen atom ([H])	436
O-H	C=Cc1ccc(C[O])o1 + hydrogen atom ([H])	444
C-C	C=Cc1cc[c]o1 + [CH2]O	451
C-H	[CH]=Cc1ccc(CO)o1 + hydrogen atom ([H])	471
C-H	C=Cc1[c]cc(CO)o1 + hydrogen atom ([H])	502
C-H	C=Cc1c[c]c(CO)o1 + hydrogen atom ([H])	502
C-C	vinyl radical ([CH]=C) + OCc1cc[c]o1	528

**C=CCCSCC#N**

bond	radicals formed	enthalpy of homolysis (kJ/mol)
C-S	C=CCC[S] + [CH2]C#N	274
C-C	allyl radical ([CH2]C=C) + [CH2]SCC#N	290
C-S	[CH2]CC=C + N#CC[S]	321
C-H	C=C[CH]CSCC#N + hydrogen atom ([H])	349
C-H	C=CCCS[CH]C#N + hydrogen atom ([H])	354
C-H	C=CC[CH]SCC#N + hydrogen atom ([H])	398
C-C	vinyl radical ([CH]=C) + [CH2]CSCC#N	415
C-H	C=[C]CCSCC#N + hydrogen atom ([H])	453
C-H	[CH]=CCCSCC#N + hydrogen atom ([H])	466
C-C	[CH2]SCCC=C + [C]#N	466

**Clc1nonc1Br**

bond	radicals formed	enthalpy of homolysis (kJ/mol)
C-Br	Clc1[c]non1 + bromine atom ([Br])	356
C-Cl	chlorine atom ([Cl]) + Brc1[c]non1	417

**O=CC(O)C(O)Br**

bond	radicals formed	enthalpy of homolysis (kJ/mol)
C-Br	O=CC(O)[CH]O + bromine atom ([Br])	281
C-C	O=C[CH]O + O[CH]Br	288
C-C	formyl radical ([CH]=O) + O[CH]C(O)Br	327
C-H	O=C[C](O)C(O)Br + hydrogen atom ([H])	336
C-O	O=C[CH]C(O)Br + hydroxyl radical ([OH])	358
C-H	O=[C]C(O)C(O)Br + hydrogen atom ([H])	382
C-H	O=CC(O)[C](O)Br + hydrogen atom ([H])	403
C-O	O=CC(O)[CH]Br + hydroxyl radical ([OH])	407
O-H	[O]C(Br)C(O)C=O + hydrogen atom ([H])	445
O-H	[O]C(C=O)C(O)Br + hydrogen atom ([H])	459

**C=CCCN=C(C)OC**

bond	radicals formed	enthalpy of homolysis (kJ/mol)
C-C	allyl radical ([CH2]C=C) + [CH2]N=C(C)OC	269
C-O	C=CCCN=C(C)[O] + methyl radical ([CH3])	302
C-N	[CH2]CC=C + COC(C)=[N]	337
C-H	C=C[CH]CN=C(C)OC + hydrogen atom ([H])	361
C-H	C=CC[CH]N=C(C)OC + hydrogen atom ([H])	367
C-C	C=CCCN=[C]OC + methyl radical ([CH3])	397
C-H	[CH2]C(=NCCC=C)OC + hydrogen atom ([H])	400
C-O	C=CCCN=[C]C + methoxy radical (C[O])	402
C-H	[CH2]OC(C)=NCCC=C + hydrogen atom ([H])	414
C-C	vinyl radical ([CH]=C) + [CH2]CN=C(C)OC	424
C-H	C=[C]CCN=C(C)OC + hydrogen atom ([H])	449
C-H	[CH]=CCCN=C(C)OC + hydrogen atom ([H])	464

**CB(C)CO**

bond	radicals formed	enthalpy of homolysis (kJ/mol)
C-H	CB(C)[CH]O + hydrogen atom ([H])	332
C-O	[CH2]B(C)C + hydroxyl radical ([OH])	358
C-H	[CH2]B(C)CO + hydrogen atom ([H])	402
C-B	C[B]C + [CH2]O	406
O-H	CB(C)C[O] + hydrogen atom ([H])	418
C-B	methyl radical ([CH3]) + C[B]CO	437